## Conformers (calculated, gas phase, atoms numbered as in the SMILES, hydrogens last, ±0.4 kJ/mol)

### C/C(COc1ccccc1)=N\O

conformer: shape, energy above the lowest (kJ/mol)
- 1: C1-C2-C3-O4 49°; C2-C3-O4-C5 74°; C3-O4-C5-C6 -179°; C2-N11-O12-H23 -180°, 0.0
- 2: C1-C2-C3-O4 47°; C2-C3-O4-C5 72°; C3-O4-C5-C6 -177°; C2-N11-O12-H23 -179°, 0.0
- 3: C1-C2-C3-O4 -56°; C2-C3-O4-C5 175°; C3-O4-C5-C6 4°; C2-N11-O12-H23 179°, 2.1
- 4: C1-C2-C3-O4 -57°; C2-C3-O4-C5 176°; C3-O4-C5-C6 -179°; C2-N11-O12-H23 180°, 2.2

### C/C(CP(C)C)=N/O

- 1: C1-C2-C3-P4 -77°; C2-C3-P4-C5 -175°; C2-N7-O8-H20 177°, 0.0
- 2: C1-C2-C3-P4 93°; C2-C3-P4-C5 -51°; C2-N7-O8-H20 -177°, 3.1
- 3: C1-C2-C3-P4 100°; C2-C3-P4-C5 -176°; C2-N7-O8-H20 179°, 6.9

### C/C(Cc1ccccc1)=N/O

- 1: C1-C2-C3-C4 76°; C2-C3-C4-C5 66°; C2-N10-O11-H22 -178°, 0.0
- 2: C1-C2-C3-C4 76°; C2-C3-C4-C5 -121°; C2-N10-O11-H22 -177°, 0.1
- 3: C1-C2-C3-C4 108°; C2-C3-C4-C5 130°; C2-N10-O11-H22 178°, 7.7